# Proton affinities, calculated (gas phase, 298.15 K, ±0.5 kcal/mol)

## NC(=S)Cc1ccc(Cl)cc1

ion formed	atom	proton affinity (kcal/mol)
NC(=[SH+])Cc1ccc(Cl)cc1	S	214.5

## COCCN(C=O)Cc1ccc([N+](=O)[O-])cc1

ion formed	atom	proton affinity (kcal/mol)
COCCN(C=[OH+])Cc1ccc([N+](=O)[O-])cc1	O	218.2

## C=C(C)COC(=N)CC(C)C

ion formed	atom	proton affinity (kcal/mol)
C=C(C)COC(=[NH2+])CC(C)C	N	228.8
C=C(C)C[OH+]C(=N)CC(C)C	O	191.6

## SC1=NCCO1

ion formed	atom	proton affinity (kcal/mol)
SC1=NCC[OH+]1	O	177.5
[SH2+]C1=NCCO1	S	175.7

## CC(=O)Oc1cccc(CO)c1

ion formed	atom	proton affinity (kcal/mol)
CC(=[OH+])Oc1cccc(CO)c1	O	203.6
CC(=O)Oc1cccc(C[OH2+])c1	O	193.2
CC(=O)[OH+]c1cccc(CO)c1	O	184.7

## CN(C)C1CC(F)OC1=O

ion formed	atom	proton affinity (kcal/mol)
C[NH+](C)C1CC(F)OC1=O	N	219.4
CN(C)C1CC(F)OC1=[OH+]	O	199.7